Heats of reaction, computed (isolated molecules, 298.15 K, ±0.8 kcal/mol)

{"reaction": "C=Cc1ccc2cc(C(F)(F)F)oc2c1 + C=CC=C → FC(F)(F)c1cc2ccc(C3CC=CCC3)cc2o1", "type": "Diels-Alder reaction with 1,3-butadiene", "reaction_enthalpy_kcal_per_mol": -37.6}
{"reaction": "CC(=O)Nc1ncccc1C1CC1 + O → CC(=O)O + Nc1ncccc1C1CC1", "type": "hydrolysis of the C(=O)-N bond", "reaction_enthalpy_kcal_per_mol": -1.9}
{"reaction": "C=CCSC=Cc1ccc(N)cc1 + OO → C=CCS(=O)C=Cc1ccc(N)cc1 + O", "type": "oxidation of the sulfur atom with hydrogen peroxide", "reaction_enthalpy_kcal_per_mol": -50.8}